Calculated conformers (gas phase, atoms numbered as in the SMILES, hydrogens last, ±0.4 kJ/mol)

CSC[Si](C)(C)c1nc(Cl)cn1C(=O)B(O)O:

| conformer | shape | relative energy (kJ/mol) |
| --- | --- | --- |
| 1 | C1-S2-C3-Si4 62°; S2-C3-Si4-C5 144°; C3-Si4-C7-N8 -121°; C11-N12-C13-O14 -175°; N12-C13-B15-O16 178°; hydrogen bond O16-H···O14 2.22 Å | 0.0 |
| 2 | C1-S2-C3-Si4 180°; S2-C3-Si4-C5 61°; C3-Si4-C7-N8 0°; C11-N12-C13-O14 180°; N12-C13-B15-O16 0°; hydrogen bond O17-H···O14 2.21 Å | 2.6 |
| 3 | C1-S2-C3-Si4 -175°; S2-C3-Si4-C5 -156°; C3-Si4-C7-N8 118°; C11-N12-C13-O14 -171°; N12-C13-B15-O16 -153° | 21.0 |
| 4 | C1-S2-C3-Si4 180°; S2-C3-Si4-C5 80°; C3-Si4-C7-N8 124°; C11-N12-C13-O14 172°; N12-C13-B15-O16 48° | 30.1 |

CSC[Si@](C)(CC(C)=O)c1ccnnn1:

| conformer | shape | relative energy (kJ/mol) |
| --- | --- | --- |
| 1 | C1-S2-C3-Si4 180°; S2-C3-Si4-C5 56°; C3-Si4-C6-C7 -50°; Si4-C6-C7-C8 97°; C3-Si4-C10-C11 115° | 0.0 |
| 2 | C1-S2-C3-Si4 -178°; S2-C3-Si4-C5 -54°; C3-Si4-C6-C7 -68°; Si4-C6-C7-C8 -113°; C3-Si4-C10-C11 -10° | 1.3 |
| 3 | C1-S2-C3-Si4 -140°; S2-C3-Si4-C5 -161°; C3-Si4-C6-C7 -33°; Si4-C6-C7-C8 -96°; C3-Si4-C10-C11 -27° | 2.9 |
| 4 | C1-S2-C3-Si4 -174°; S2-C3-Si4-C5 171°; C3-Si4-C6-C7 45°; Si4-C6-C7-C8 -145°; C3-Si4-C10-C11 5° | 4.2 |
| 5 | C1-S2-C3-Si4 177°; S2-C3-Si4-C5 65°; C3-Si4-C6-C7 -162°; Si4-C6-C7-C8 111°; C3-Si4-C10-C11 -124° | 5.2 |